**Geometry, computed (gas phase, Å, at the energy minimum)**

CC(C)(C)/C(=N\O)c1cc(NO)[nH]n1, C8H14N4O2

Rotational constants (GHz): 1.526, 0.355, 0.323

28
CC(C)(C)/C(=N\O)c1cc(NO)[nH]n1
O 1.670 -2.615 -0.825
N -3.274 0.227 2.835
N -2.597 0.754 0.587
H 2.300 0.530 -2.944
H 1.905 2.239 -1.233
C 0.465 -0.773 -0.333
H 0.603 0.038 -2.958
H -3.434 -0.682 3.251
C 2.862 -0.045 -0.322
O -4.551 0.661 2.361
H 2.800 0.146 0.750
C -0.761 -0.262 0.323
N 0.526 -2.053 -0.237
C 1.570 -0.140 -2.487
H 1.017 1.886 0.253
H -0.729 -1.221 2.345
H 1.870 -1.166 -2.678
C -1.212 -0.590 1.622
H 1.519 -3.551 -0.675
C -2.402 0.090 1.740
H 3.251 -1.046 -0.474
H -3.413 1.278 0.334
C 1.112 1.626 -0.802
N -1.605 0.547 -0.308
H 0.174 1.866 -1.295
H 3.564 0.672 -0.750
H -4.724 1.432 2.907
C 1.491 0.154 -0.985

C#CCCC(=O)CSC, C7H10OS

Rotational constants (GHz): 2.874, 0.595, 0.560

19
C#CCCC(=O)CSC
H 2.306 1.567 0.626
H -0.100 2.622 -0.992
H 1.474 3.453 -1.009
H -2.085 -0.443 0.114
C 1.857 0.735 0.087
S 1.691 1.148 -1.669
H 2.509 -0.137 0.128
H 0.562 -1.634 1.082
C -1.511 -1.101 0.766
H 0.654 3.071 -2.536
H -2.660 -4.625 0.373
C -2.333 -3.621 0.483
H 0.177 -1.282 -0.586
C 0.486 0.432 0.639
C -1.978 -2.477 0.614
H -1.692 -0.758 1.784
O -0.173 1.296 1.178
C 0.843 2.730 -1.521
C -0.028 -0.974 0.440

CCS(=O)(=O)[C@@H]1CCN[C@@H]2[C@H](NC)[C@H](S(C)(=O)=O)N[C@@H]21, C11H23N3O4S2

Rotational constants (GHz): 0.531, 0.196, 0.171

43
CCS(=O)(=O)[C@@H]1CCN[C@@H]2[C@H](NC)[C@H](S(C)(=O)=O)N[C@@H]21
H -0.056 -1.680 -1.350
O -0.961 0.724 -3.470
H -1.854 1.079 1.105
O 1.174 -0.410 -2.923
H -1.541 -2.240 3.109
N -0.120 -1.224 -0.453
O 0.090 -3.780 2.417
H -3.336 -0.466 3.334
C -0.793 0.070 -0.485
H 0.666 -0.006 2.051
C 1.244 2.118 -3.516
S 0.332 0.753 -2.840
H 1.780 1.979 1.722
C 0.061 1.166 -1.120
H -2.230 -0.695 4.703
N -1.403 -1.265 2.883
H 2.330 -4.217 0.735
H 0.490 3.798 -2.369
H -2.558 -1.157 1.104
H -0.495 3.366 -3.775
C -1.050 0.343 1.007
C -1.521 -1.050 1.465
H 0.329 2.728 1.071
C 0.523 3.450 -3.401
H 1.943 0.525 -0.307
C 1.519 -3.685 0.243
C 0.901 1.793 1.107
N 0.098 0.783 1.768
H 2.222 2.115 -3.039
H 1.903 2.242 -0.752
H -1.949 0.621 3.567
C -0.667 -2.020 0.614
H 1.911 -2.968 -0.473
C -2.287 -0.410 3.656
O 1.613 -1.840 2.045
S 0.686 -2.812 1.535
H -1.755 0.029 -1.010
H -1.263 -2.876 0.284
H 0.834 -4.391 -0.219
H 1.373 1.814 -4.556
H 1.046 4.202 -3.988
H -0.553 2.071 -1.162
C 1.325 1.423 -0.317

COC(=O)[C@@H]1CCC=C1P(C)C, C9H15O2P

Rotational constants (GHz): 0.984, 0.720, 0.494

27
COC(=O)[C@@H]1CCC=C1P(C)C
H 1.943 0.634 2.170
H -2.578 -2.663 0.060
H -0.786 1.195 1.059
H -3.922 -1.628 0.576
H 3.406 -0.025 0.064
H -2.930 -2.472 1.800
C 0.037 1.733 -2.132
H -0.574 2.959 -0.461
H 3.093 -1.416 -0.999
H 1.887 0.411 -2.037
O -2.023 -0.881 0.961
H -0.502 1.286 -2.971
C -2.928 -1.983 0.833
C -0.777 0.876 0.017
C 0.561 0.243 -0.361
O -2.490 -0.348 -1.171
P 1.270 -1.131 0.584
H 0.443 -0.187 2.663
C 1.432 -0.327 2.229
H 3.614 -1.688 0.659
H 1.993 -0.992 2.886
C 0.984 0.731 -1.535
C -1.866 -0.156 -0.159
C -0.908 2.053 -0.963
H -1.938 2.196 -1.283
C 3.013 -1.041 0.021
H 0.546 2.620 -2.509